# Computed effects of one substituent (isolated molecules, 298.15 K, ±0.5 kcal/mol)

## Bond dissociation enthalpy

substituent	molecule	product	bond dissociation enthalpy (kcal/mol)
vinyl	C=Cc1cccc(OCCO)c1	C=Cc1cccc([O])c1 + [CH2]CO	69.0
nitro	O=[N+]([O-])c1cccc(OCCO)c1	[O]c1cccc([N+](=O)[O-])c1 + [CH2]CO	71.5
isopropyl	CC(C)c1cccc(OCCO)c1	CC(C)c1cccc([O])c1 + [CH2]CO	68.1
cyclopropyl	OCCOc1cccc(C2CC2)c1	[CH2]CO + [O]c1cccc(C2CC2)c1	68.2
amino	Nc1cccc(OCCO)c1	Nc1cccc([O])c1 + [CH2]CO	67.9
formyl	O=Cc1cccc(OCCO)c1	[O]c1cccc(C=O)c1 + [CH2]CO	70.3
hydroxy	OCCOc1cccc(O)c1	[CH2]CO + [O]c1cccc(O)c1	68.1
ethynyl	C#Cc1cccc(OCCO)c1	C#Cc1cccc([O])c1 + [CH2]CO	69.5
acetamido	CC(=O)Nc1cccc(OCCO)c1	CC(=O)Nc1cccc([O])c1 + [CH2]CO	68.6
carbamoyl	NC(=O)c1cccc(OCCO)c1	NC(=O)c1cccc([O])c1 + [CH2]CO	69.5
methylsulfonyl	CS(=O)(=O)c1cccc(OCCO)c1	CS(=O)(=O)c1cccc([O])c1 + [CH2]CO	71.1
methylthio	CSc1cccc(OCCO)c1	CSc1cccc([O])c1 + [CH2]CO	67.8
mercapto	OCCOc1cccc(S)c1	[CH2]CO + [O]c1cccc(S)c1	68.7
acetyl	CC(=O)c1cccc(OCCO)c1	CC(=O)c1cccc([O])c1 + [CH2]CO	69.7
cyano	N#Cc1cccc(OCCO)c1	N#Cc1cccc([O])c1 + [CH2]CO	71.1
trifluoromethyl	OCCOc1cccc(C(F)(F)F)c1	[CH2]CO + [O]c1cccc(C(F)(F)F)c1	70.2
aminomethyl	NCc1cccc(OCCO)c1	NCc1cccc([O])c1 + [CH2]CO	68.2
dimethylamino	CN(C)c1cccc(OCCO)c1	CN(C)c1cccc([O])c1 + [CH2]CO	67.9
acetoxy	CC(=O)Oc1cccc(OCCO)c1	CC(=O)Oc1cccc([O])c1 + [CH2]CO	68.8
methoxycarbonyl	COC(=O)c1cccc(OCCO)c1	COC(=O)c1cccc([O])c1 + [CH2]CO	69.9

substituent	molecule	product	bond dissociation enthalpy (kcal/mol)
cyano	C=C(C)c1ccc(C#N)cc1	C=C(C)c1c[c]c(C#N)cc1 + [H]	114.3
carbamoyl	C=C(C)c1ccc(C(N)=O)cc1	C=C(C)c1c[c]c(C(N)=O)cc1 + [H]	110.7
fluoro	C=C(C)c1ccc(F)cc1	C=C(C)c1c[c]c(F)cc1 + [H]	115.0
acetamido	C=C(C)c1ccc(NC(C)=O)cc1	C=C(C)c1c[c]c(NC(C)=O)cc1 + [H]	112.7
dimethylamino	C=C(C)c1ccc(N(C)C)cc1	C=C(C)c1c[c]c(N(C)C)cc1 + [H]	111.0
propargyl	C#CCc1ccc(C(=C)C)cc1	C#CCc1[c]cc(C(=C)C)cc1 + [H]	112.8
trimethylsilyl	C=C(C)c1ccc([Si](C)(C)C)cc1	C=C(C)c1c[c]c([Si](C)(C)C)cc1 + [H]	110.8

## Proton affinity

substituent	molecule	product	proton affinity (kcal/mol)
dimethoxyphosphoryloxy	COP(=O)(OC)Oc1ncccc1OC(C)=O	COP(=O)(OC)Oc1[nH+]cccc1OC(C)=O	230.4
azido	CC(=O)Oc1cccnc1N=[N+]=[N-]	CC(=O)Oc1ccc[nH+]c1N=[N+]=[N-]	218.1
methoxycarbonyl	COC(=O)c1ncccc1OC(C)=O	COC(=O)c1[nH+]cccc1OC(C)=O	225.7
acetamido	CC(=O)Nc1ncccc1OC(C)=O	CC(=O)Nc1[nH+]cccc1OC(C)=O	232.4
nitro	CC(=O)Oc1cccnc1[N+](=O)[O-]	CC(=O)Oc1ccc[nH+]c1[N+](=O)[O-]	210.4
amino	CC(=O)Oc1cccnc1N	CC(=O)Oc1ccc[nH+]c1N	226.5
methylthio	CSc1ncccc1OC(C)=O	CSc1[nH+]cccc1OC(C)=O	223.7
H	3-acetoxypyridine (CC(=O)Oc1cccnc1)	CC(=O)Oc1ccc[nH+]c1	223.5
fluoro	CC(=O)Oc1cccnc1F	CC(=O)Oc1ccc[nH+]c1F	212.3
hydroperoxy	CC(=O)Oc1cccnc1OO	CC(=O)Oc1ccc[nH+]c1OO	218.2
cyclopropyl	CC(=O)Oc1cccnc1C1CC1	CC(=O)Oc1ccc[nH+]c1C1CC1	226.9
carbamoyl	CC(=O)Oc1cccnc1C(N)=O	CC(=O)Oc1ccc[nH+]c1C(N)=O	222.8
dimethylphosphoryl	CC(=O)Oc1cccnc1P(C)(C)=O	CC(=O)Oc1ccc[nH+]c1P(C)(C)=O	226.3
vinyl	C=Cc1ncccc1OC(C)=O	C=Cc1[nH+]cccc1OC(C)=O	225.3
isopropenyl	C=C(C)c1ncccc1OC(C)=O	C=C(C)c1[nH+]cccc1OC(C)=O	226.7
carboxy	CC(=O)Oc1cccnc1C(=O)O	CC(=O)Oc1ccc[nH+]c1C(=O)O	218.2
formyl	CC(=O)Oc1cccnc1C=O	CC(=O)Oc1ccc[nH+]c1C=O	219.1
carboxymethyl	CC(=O)Oc1cccnc1CC(=O)O	CC(=O)Oc1ccc[nH+]c1CC(=O)O	229.3
hydroxy	CC(=O)Oc1cccnc1O	CC(=O)Oc1ccc[nH+]c1O	222.8